## Electron affinities of radicals (calculated, isolated molecules, 298.15 K, from a machine-learned potential, ±0.5 kcal/mol)

radical	anion	electron affinity (kcal/mol)
[NH]N=Cc1ccncc1	[NH-]N=Cc1ccncc1	50.4